Tautomeric equilibria, calculated (isolated molecules, 298.15 K, machine-learned potential, ±3 kJ/mol)

tautomer A,tautomer B,ΔH (A to B) (kJ/mol),ΔG (A to B) (kJ/mol)
CC(C)(C)COC(O)=C(N)Cc1ccccc1,CC(C)(C)COC(=O)C(N)Cc1ccccc1,-96,-96
CC(C)(C)COC(O)C(N)=Cc1ccccc1,CC(C)(C)COC(=O)C(N)Cc1ccccc1,-84,-84
CC(C)(C)COC(O)C(=N)Cc1ccccc1,CC(C)(C)COC(=O)C(N)Cc1ccccc1,-85,-86
CC(C)(C)COC(O)C(=N)Cl,CC(C)(C)COC(=O)C(N)Cl,-82,-81
CC(C)(C)COC(O)=C(N)Cl,CC(C)(C)COC(=O)C(N)Cl,-120,-118